Distorted molecules, calculated positions (bohr) and forces (hartree/bohr, ±0.00018). Atoms in the order of the SMILES, hydrogens last

O=C(CF)OC(=O)Cc1cccs1:

Energy above the relaxed shape: 0.3887 hartree

20
positions, forces
O 0.105 0.075 -4.442 0.0537 0.1209 -0.0723
C -0.553 -1.453 -3.169 -0.0511 -0.2090 0.0654
C -3.319 -2.620 -2.967 0.1305 0.3989 0.1274
F -4.664 -1.099 -4.425 -0.0345 0.0105 -0.0080
O 1.279 -3.528 -1.899 -0.0589 0.1261 -0.0009
C 3.504 -2.128 -1.102 0.0393 -0.1079 -0.0574
O 5.043 -3.828 -1.436 0.0454 0.0508 0.0340
C 4.041 0.693 -0.135 -0.1606 -0.0812 -0.0459
C 1.403 0.520 1.465 -0.0214 0.1195 -0.0126
C -0.412 2.588 1.145 -0.0026 0.0493 -0.0723
C -2.275 3.391 2.871 0.1392 -0.1894 0.0800
C -1.779 1.589 5.438 0.2102 0.0972 -0.3459
S 0.958 -0.223 4.440 -0.0287 -0.0226 0.0749
H -3.224 -2.188 -0.711 -0.0320 -0.0061 -0.0432
H -3.574 -4.158 -3.156 -0.0497 -0.3652 -0.0560
H 5.463 0.362 0.993 0.0845 0.0007 0.0525
H 3.995 1.811 -1.868 0.0024 0.0100 0.0164
H -0.198 3.868 -0.771 -0.0062 -0.0365 0.0481
H -3.481 4.720 2.867 -0.0869 0.0953 -0.0077
H -2.795 1.271 6.677 -0.1727 -0.0614 0.2235

Bond to hydrogen, length, relaxed length, force on H away from its neighbour:
C3–H14 2.299 2.062 -0.0449
C3–H15 1.570 2.058 0.3725
C8–H16 1.845 2.056 0.0971
C8–H17 2.063 2.056 -0.0084
C10–H18 2.314 2.040 -0.0606
C11–H19 1.795 2.039 0.1290
C12–H20 1.634 2.035 0.2889

C=CCCC(=O)C=O:

Energy above the relaxed shape: 0.0564 hartree

16
positions, forces
C -0.610 -4.218 3.786 0.0005 0.0376 -0.0230
C -1.712 -2.494 2.306 0.0563 0.0143 0.0170
C -0.505 0.057 1.644 -0.0237 -0.0313 0.0702
C -0.040 0.319 -0.977 -0.0235 0.0491 -0.0901
C 1.071 3.120 -1.622 -0.0838 -0.2197 -0.1665
O 1.521 4.565 -0.219 0.0583 0.1762 0.1609
C 1.343 3.561 -4.539 0.0153 -0.0212 -0.0087
O 0.957 1.940 -6.173 0.0054 0.0413 0.0344
H -1.389 -5.966 4.048 -0.0215 -0.0416 0.0083
H 1.210 -3.924 4.524 0.0191 0.0065 0.0124
H -3.348 -2.936 1.381 -0.0456 -0.0090 -0.0206
H 1.224 0.205 2.759 -0.0009 0.0046 0.0002
H -1.862 1.450 2.318 0.0042 0.0081 0.0005
H 1.255 -1.020 -1.766 0.0075 -0.0105 -0.0048
H -1.920 0.169 -2.240 0.0410 0.0021 0.0271
H 2.287 5.450 -4.737 -0.0086 -0.0066 -0.0172

Bond to hydrogen, length, relaxed length, force on H away from its neighbour:
C1–H9 1.932 2.041 0.0474
C1–H10 1.986 2.046 0.0231
C2–H11 1.931 2.051 0.0506
C3–H12 2.063 2.060 -0.0003
C3–H13 2.058 2.064 0.0029
C4–H14 2.023 2.066 0.0136
C4–H15 2.270 2.066 -0.0492
C7–H16 2.121 2.082 -0.0081